**Computed enthalpies of homolysis (gas phase, 298.15 K, some bonds left out, from a machine-learned potential, ±2 kJ/mol)**

**CC(=O)C1NCCC1N**

| bond | radicals formed | enthalpy of homolysis (kJ/mol) |
| --- | --- | --- |
| C-C | [CH3] + NC1CCNC1[C]=O | 357 |
| C-C | C[C]=O + NC1[CH]NCC1 | 325 |
| C-N | CC(=O)C1[CH]CCN1 + [NH2] | 357 |
| C-H | [CH2]C(=O)C1NCCC1N + [H] | 402 |
| C-H | CC(=O)[C]1NCCC1N + [H] | 315 |
| N-H | CC(=O)C1[N]CCC1N + [H] | 394 |
| C-H | CC(=O)C1N[CH]CC1N + [H] | 382 |
| C-H | CC(=O)C1NC[CH]C1N + [H] | 412 |
| C-H | CC(=O)C1NCC[C]1N + [H] | 381 |
| N-H | CC(=O)C1NCCC1[NH] + [H] | 421 |

**COC(=O)C1C=C(N(C)C)C1**

| bond | radicals formed | enthalpy of homolysis (kJ/mol) |
| --- | --- | --- |
| C-O | C[O] + CN(C)C1=CC([C]=O)C1 | 417 |
| C-C | CO[C]=O + CN(C)C1=C[CH]C1 | 358 |
| C-N | COC(=O)C1C=[C]C1 + C[N]C | 427 |
| C-N | C[N]C1=CC(C(=O)OC)C1 + [CH3] | 290 |
| C-H | [CH2]OC(=O)C1C=C(N(C)C)C1 + [H] | 415 |
| C-H | COC(=O)[C]1C=C(N(C)C)C1 + [H] | 347 |
| C-H | COC(=O)C1[C]=C(N(C)C)C1 + [H] | 479 |
| C-H | [CH2]N(C)C1=CC(C(=O)OC)C1 + [H] | 382 |
| C-H | COC(=O)C1[CH]C(N(C)C)=C1 + [H] | 390 |